## Bonds broken and formed (computed, isolated molecules, 298.15 K, bond dissociation enthalpies in kJ/mol, from a machine-learned potential, ±2 kJ/mol)

C=CCC#CCC=C + OO (hydrogen peroxide) → C=CCC#CCO + C=CO (vinyl alcohol); broken C-C in C=CCC#CCC=C 373.3, O-O in OO (hydrogen peroxide) 209.5; formed C-O in C=CCC#CCO 337.8, C-O in C=CO (vinyl alcohol) 458.8; ΔH 582.8 - 796.6 = -213.8 kJ/mol